## Calculated reaction enthalpies from bond strengths (gas phase, 298.15 K, bond dissociation enthalpies in kJ/mol, ±3 kJ/mol)

C#CC(NC(=O)c1ccccc1)SC + S (hydrogen sulfide) -> CS (methanethiol) + C#CC(S)NC(=O)c1ccccc1: ΔH 13.7 kJ/mol
  broken: C-S in C#CC(NC(=O)c1ccccc1)SC 317.6, S-H in S (hydrogen sulfide) 380.5
  formed: C-S in CS (methanethiol) 311.1, S-H in C#CC(S)NC(=O)c1ccccc1 373.3

C#CCNC(=O)c1ccccc1 + [H][H] (hydrogen) -> C#CC (propyne) + NC(=O)c1ccccc1 (carbamoylbenzene): ΔH -70.1 kJ/mol
  broken: C-N in C#CCNC(=O)c1ccccc1 339.3, H-H in [H][H] (hydrogen) 435.4
  formed: C-H in C#CC (propyne) 382.9, N-H in NC(=O)c1ccccc1 (carbamoylbenzene) 461.9

C=CC(C#N)NC(=O)c1ccccc1 + F (hydrogen fluoride) -> N#CC(F)NC(=O)c1ccccc1 + C=C (ethylene): ΔH 59.8 kJ/mol
  broken: C-C in C=CC(C#N)NC(=O)c1ccccc1 355.2, F-H in F (hydrogen fluoride) 570.3
  formed: C-F in N#CC(F)NC(=O)c1ccccc1 403.6, C-H in C=C (ethylene) 462.1

C=CC(CN)NC(=O)c1ccccc1 + ClCl (chlorine) -> C=CC(CN)NC(=O)c1ccccc1Cl + Cl (hydrogen chloride): ΔH -104.1 kJ/mol
  broken: C-H in C=CC(CN)NC(=O)c1ccccc1 463.9, Cl-Cl in ClCl (chlorine) 242.0
  formed: C-Cl in C=CC(CN)NC(=O)c1ccccc1Cl 378.9, H-Cl in Cl (hydrogen chloride) 431.1

C=CC(NC(=O)c1ccccc1)C(=O)O + [H][H] (hydrogen) -> O=C(O)CNC(=O)c1ccccc1 + C=C (ethylene): ΔH -28.7 kJ/mol
  broken: C-C in C=CC(NC(=O)c1ccccc1)C(=O)O 347.4, H-H in [H][H] (hydrogen) 435.4
  formed: C-H in O=C(O)CNC(=O)c1ccccc1 349.4, C-H in C=C (ethylene) 462.1